**Bond strengths (computed, isolated molecules, 298.15 K, ±2 kJ/mol)**

**C=COCC=CC=O**

bond	radicals formed	bond dissociation enthalpy (kJ/mol)
C-H	[CH]=COCC=CC=O + [H]	472.0
C-H	C=COCC=[C]C=O + [H]	465.4
C-H	C=COC[C]=CC=O + [H]	462.5
C-H	C=[C]OCC=CC=O + [H]	461.4
C-O	[CH]=C + [O]CC=CC=O	424.2
C-C	[CH2]OC=C + [CH]=CC=O	420.8
C-C	[CH]=CCOC=C + [CH]=O	410.2
C-H	C=COCC=C[C]=O + [H]	378.1
C-H	C=CO[CH]C=CC=O + [H]	331.3
C-O	C=C[O] + [CH2]C=CC=O	200.5

**c1nc2c([nH]1)SCSC2**

bond	radicals formed	bond dissociation enthalpy (kJ/mol)
C-H	[c]1nc2c([nH]1)SCSC2 + [H]	488.7
C-H	[CH]1SCc2nc[nH]c2S1 + [H]	370.2
N-H	C1=NC2=C([N]1)SCSC2 + [H]	358.2
C-H	[CH]1SCSc2[nH]cnc21 + [H]	344.7

**NCC(CCF)Cc1ccccc1**

bond	radicals formed	bond dissociation enthalpy (kJ/mol)
C-H	NCC(CCF)Cc1cc[c]cc1 + [H]	471.9
C-F	[CH2]CC(CN)Cc1ccccc1 + [F]	470.9
C-H	NCC(CCF)Cc1c[c]ccc1 + [H]	469.7
C-H	NCC(CCF)Cc1[c]cccc1 + [H]	467.5
C-C	[CH2]C(CN)CCF + [c]1ccccc1	430.9
C-H	NCC([CH]CF)Cc1ccccc1 + [H]	417.8
C-H	NCC(C[CH]F)Cc1ccccc1 + [H]	413.3
N-H	[NH]CC(CCF)Cc1ccccc1 + [H]	413.0
C-H	NC[C](CCF)Cc1ccccc1 + [H]	405.9
C-H	N[CH]C(CCF)Cc1ccccc1 + [H]	383.8
C-C	[CH2]C(CN)Cc1ccccc1 + [CH2]F	381.7
C-C	NC[CH]Cc1ccccc1 + [CH2]CF	376.6
C-H	NCC([CH]c1ccccc1)CCF + [H]	369.7
C-N	[NH2] + [CH2]C(CCF)Cc1ccccc1	359.6
C-C	[CH2]N + FCC[CH]Cc1ccccc1	340.3
C-C	NC[CH]CCF + [CH2]c1ccccc1	320.8